Geometry, calculated (isolated molecules, Å, at the energy minimum)

22
C7H13NO
C 2.47 0.03 1.05
H -0.83 -0.85 2.10
O 3.17 -0.37 1.90
H -2.97 -0.07 0.06
C -0.71 -1.22 1.07
H 2.36 -0.25 -1.72
H -1.48 -1.96 0.88
C -0.68 -0.63 -1.35
C 1.72 0.51 0.08
H -2.26 1.05 1.23
H 0.21 1.28 1.39
N 2.27 0.64 -1.24
H 0.14 1.84 -0.27
H 0.24 -1.21 -1.46
C -0.80 -0.07 0.07
H -2.25 1.44 -0.50
H -0.66 0.17 -2.09
H 3.16 1.10 -1.25
C -2.15 0.63 0.22
H 0.26 -1.72 1.01
H -1.52 -1.29 -1.57
C 0.31 0.96 0.35
SMILES: CC(C)(C)CC(N)=C=O

23
C7H14OSi
H -1.95 -1.38 1.69
H 1.93 3.01 1.07
C 1.56 0.42 0.32
C -0.86 -0.48 0.04
H -2.93 -1.08 0.24
H 0.38 -0.63 1.79
H 1.22 2.70 -1.19
C 2.47 -0.50 0.11
C -0.41 -1.83 -0.53
C -2.13 -0.68 0.86
H -1.19 -2.26 -1.15
H -2.47 0.27 1.29
H -1.44 1.46 -0.73
C -1.14 0.48 -1.11
H -0.26 0.62 -1.74
H -0.16 1.00 1.43
H 3.47 2.11 -0.57
H -0.19 -2.54 0.27
Si 2.07 2.14 -0.12
O 3.29 -1.30 -0.08
C 0.22 0.08 0.97
H 0.48 -1.72 -1.14
H -1.95 0.10 -1.73
SMILES: CC(C)(C)CC([SiH3])=C=O

20
C7H12O
H -1.88 -0.32 0.86
C 0.29 2.78 1.07
H 1.87 -0.47 0.94
H -2.04 -0.71 -0.86
H 1.64 -1.09 -1.50
C -1.44 -0.89 0.04
H 0.77 -1.79 1.38
O 0.98 3.49 1.68
C 0.02 -0.50 -0.19
H 1.16 1.22 -0.79
H 0.55 -2.41 -1.07
C 0.82 -0.74 1.09
H -1.53 2.04 0.54
H -1.52 -1.95 0.29
C 0.60 -1.35 -1.32
H 0.43 -0.14 1.91
C 0.11 0.97 -0.61
H -0.40 1.09 -1.57
C -0.47 1.96 0.37
H 0.04 -1.20 -2.25
SMILES: CC(C)(C)CC=C=O